## Conformers, computed (isolated molecules, atoms numbered as in the SMILES, hydrogens last, ±0.4 kJ/mol)

### C[C@H]1CC[C@H]2[C@H]3CCS[C@H]3S[C@@H]2C1

conformer	shape	ΔE (kJ/mol)
1	C1 on C2 axial; C6 on C5 equatorial; S11 on C12 equatorial	0.00
2	differs in other angles	18.28
3	differs in other angles	23.97

### c1ccc(CSCc2ccco2)cc1

conformer	shape	ΔE (kJ/mol)
1	C3-C4-C5-S6 -129°; C4-C5-S6-C7 60°; C5-S6-C7-C8 63°; S6-C7-C8-C9 -111°	0.00
2	C3-C4-C5-S6 -70°; C4-C5-S6-C7 -68°; C5-S6-C7-C8 -67°; S6-C7-C8-C9 -72°	4.00
3	C3-C4-C5-S6 127°; C4-C5-S6-C7 -59°; C5-S6-C7-C8 84°; S6-C7-C8-C9 -117°	6.02
4	C3-C4-C5-S6 -61°; C4-C5-S6-C7 -58°; C5-S6-C7-C8 98°; S6-C7-C8-C9 -100°	6.39
5	C3-C4-C5-S6 -94°; C4-C5-S6-C7 -177°; C5-S6-C7-C8 66°; S6-C7-C8-C9 -106°	7.35

### N#Cc1ccc(C[C@H](O)CC(=O)O)cc1

conformer	shape	ΔE (kJ/mol)
1	C5-C6-C7-C8 -106°; C6-C7-C8-O9 -175°; C7-C8-O9-H21 176°; C7-C8-C10-C11 180°; C8-C10-C11-O12 -8°; hydrogen bond O9-H···O12 2.09 Å	0.00
2	C5-C6-C7-C8 -90°; C6-C7-C8-O9 -62°; C7-C8-O9-H21 -72°; C7-C8-C10-C11 65°; C8-C10-C11-O12 22°; hydrogen bond O9-H···O12 2.04 Å	5.63
3	C5-C6-C7-C8 -81°; C6-C7-C8-O9 -65°; C7-C8-O9-H21 60°; C7-C8-C10-C11 -71°; C8-C10-C11-O12 -6°	5.79
4	C5-C6-C7-C8 -98°; C6-C7-C8-O9 -167°; C7-C8-O9-H21 -79°; C7-C8-C10-C11 55°; C8-C10-C11-O12 -116°	8.79
5	C5-C6-C7-C8 -73°; C6-C7-C8-O9 70°; C7-C8-O9-H21 -175°; C7-C8-C10-C11 -167°; C8-C10-C11-O12 131°	9.79

### O=C(c1cccnc1)N([C@H]1CCO[C@H](C(F)(F)F)S1)C(F)(F)F

conformer	shape	ΔE (kJ/mol)
1	O1-C2-C3-C4 40°; O1-C2-N9-C10 24°; C2-N9-C10-C11 -83°; O13-C14-C15-F16 64°; C2-N9-C20-F21 18°; N9 on C10 axial; C15 on C14 equatorial	0.00
2	O1-C2-C3-C4 133°; O1-C2-N9-C10 -18°; C2-N9-C10-C11 -48°; O13-C14-C15-F16 164°; C2-N9-C20-F21 -138°; N9 on C10 equatorial; C15 on C14 axial	4.66
3	O1-C2-C3-C4 -140°; O1-C2-N9-C10 -143°; C2-N9-C10-C11 106°; O13-C14-C15-F16 178°; C2-N9-C20-F21 -70°	6.62
4	O1-C2-C3-C4 34°; O1-C2-N9-C10 -141°; C2-N9-C10-C11 105°; O13-C14-C15-F16 59°; C2-N9-C20-F21 51°	8.70
5	O1-C2-C3-C4 -141°; O1-C2-N9-C10 -137°; C2-N9-C10-C11 100°; O13-C14-C15-F16 64°; C2-N9-C20-F21 -76°; N9 on C10 axial; C15 on C14 equatorial	10.63

### O=C(c1cccnc1)N([C@H]1CCO[C@@H](C(F)(F)F)S1)C(F)(F)F

conformer	shape	ΔE (kJ/mol)
1	O1-C2-C3-C4 -139°; O1-C2-N9-C10 -143°; C2-N9-C10-C11 108°; O13-C14-C15-F16 -61°; C2-N9-C20-F21 51°; N9 on C10 equatorial; C15 on C14 equatorial	0.00
2	O1-C2-C3-C4 34°; O1-C2-N9-C10 -144°; C2-N9-C10-C11 107°; O13-C14-C15-F16 59°; C2-N9-C20-F21 -70°; N9 on C10 equatorial; C15 on C14 equatorial	0.92
3	O1-C2-C3-C4 131°; O1-C2-N9-C10 -16°; C2-N9-C10-C11 98°; O13-C14-C15-F16 -60°; C2-N9-C20-F21 98°; N9 on C10 equatorial; C15 on C14 equatorial	1.32
4	O1-C2-C3-C4 -42°; O1-C2-N9-C10 -15°; C2-N9-C10-C11 97°; O13-C14-C15-F16 -61°; C2-N9-C20-F21 -23°; N9 on C10 equatorial; C15 on C14 equatorial	1.80

### O=[N+]([O-])c1cccc(CO)c1Oc1nnsn1

conformer	shape	ΔE (kJ/mol)
1	O1-N2-C4-C5 -28°; C7-C8-C9-O10 2°; C8-C9-O10-H23 -177°; C8-C11-O12-C13 -96°; C11-O12-C13-N14 -173°	0.00
2	O1-N2-C4-C5 -163°; C7-C8-C9-O10 112°; C8-C9-O10-H23 68°; C8-C11-O12-C13 -122°; C11-O12-C13-N14 11°	1.47
3	O1-N2-C4-C5 32°; C7-C8-C9-O10 -15°; C8-C9-O10-H23 -76°; C8-C11-O12-C13 96°; C11-O12-C13-N14 -11°	2.35
4	O1-N2-C4-C5 -162°; C7-C8-C9-O10 -1°; C8-C9-O10-H23 177°; C8-C11-O12-C13 -123°; C11-O12-C13-N14 11°	2.46
5	O1-N2-C4-C5 -153°; C7-C8-C9-O10 97°; C8-C9-O10-H23 163°; C8-C11-O12-C13 -124°; C11-O12-C13-N14 -174°	8.45